Computed proton affinities (isolated molecules, 298.15 K, ±0.5 kcal/mol)

C1CCC2CC2NC1:

ion formed: atom | proton affinity (kcal/mol)
- C1CCC2CC2[NH2+]C1: N | 229.7

C1CCC2CC2SC1:

- C1CCC2CC2[SH+]C1: S | 205.5

C1CCC2CCC3CNCCCC23CC1:

- C1CCC2CCC3C[NH2+]CCCC23CC1: N | 231.3

C1CCC2CCCC3CCNCC23CC1:

- C1CCC2CCCC3CC[NH2+]CC23CC1: N | 233.9